# Enthalpies of isomers (calculated, gas phase, 298.15 K)

## C5H11O4P (±0.8 kJ/mol)

isomer	ΔH relative to the lowest isomer listed (kJ/mol)
C/C=C\OP(=O)(OC)OC	0
C/C=C/OP(=O)(OC)OC	2

## C14H18N2S (±1.1 kJ/mol)

isomer	ΔH relative to the lowest isomer listed (kJ/mol)
C=Cc1nnccc1S[C@H]1CC[C@H](C=C)CC1	0
C=Cc1nnccc1S[C@H]1CC[C@@H](C=C)CC1	3

## C10H13NS (±2 kJ/mol)

isomer	ΔH relative to the lowest isomer listed (kJ/mol)
c1nc2c(s1)[C@@H]1CCCC[C@@H]1C2	0
c1cc2c(cn1)CCCCCS2	21
CC(C)(C)c1ccc(CC#N)s1	25
C=Cc1cccc(NCSC)c1	78
C=Cc1c(CN)cccc1SC	81
CN(C)/C=C/c1cccc(S)c1	84
CSc1ncccc1C1CCC1	84
C=CCNc1cccc(SC)c1	91
NCc1cc(S)cc(C2CC2)c1	94
SCNc1cccc(C2CC2)c1	102
Sc1cccc(NCC2CC2)c1	103
C#CC1(C#C)CN(C(C)C)CS1	402

## C13H18N2O (±1.1 kJ/mol)

isomer	ΔH relative to the lowest isomer listed (kJ/mol)
CC(=O)N[C@@H]1CCc2ccccc2[C@@H]1CN	0
CC(=O)N[C@@H]1CCc2ccccc2[C@H]1CN	6

## C18H20 (±3 kJ/mol)

isomer	ΔH relative to the lowest isomer listed (kJ/mol)
c1ccc([C@@H]2CCCC[C@H]2c2ccccc2)cc1	0
c1ccc([C@H]2CC[C@H](c3ccccc3)CC2)cc1	2
c1ccc(Cc2cccc(CCC3CC3)c2)cc1	104

## C11H12N2O4 (±1.1 kJ/mol)

isomer	ΔH relative to the lowest isomer listed (kJ/mol)
NC[C@@H](O)/C=C/C(=O)c1ccc([N+](=O)[O-])cc1	0
NC[C@@H](O)/C=C\C(=O)c1ccc([N+](=O)[O-])cc1	8

## C9H12O (±0.8 kJ/mol)

isomer	ΔH relative to the lowest isomer listed (kJ/mol)
CC(C)/C=C/c1ccco1	0
CC(C)/C=C\c1ccco1	8

## C14H14OS (±1.1 kJ/mol)

isomer	ΔH relative to the lowest isomer listed (kJ/mol)
C(=C/c1cccs1)/OCCc1ccccc1	0
C(=C\c1cccs1)/OCCc1ccccc1	3